# Computed geometry (gas phase, Å, at the energy minimum)

## O=C(CF)O/N=C\CCO, C5H8FNO3

18
O=C(CF)O/N=C\CCO C5H8FNO3
C -2.102 -0.984 0.415
C 2.307 1.900 -0.908
F 2.939 2.714 -1.807
N 0.926 0.215 0.472
H -2.035 -0.129 -0.260
O 0.597 0.145 -0.910
H -3.348 -0.112 1.640
C -0.734 -1.626 0.566
H -0.398 -1.979 -0.407
H -2.798 -1.711 -0.008
C 1.313 1.037 -1.659
H 1.794 2.506 -0.165
H 3.041 1.278 -0.401
O -2.515 -0.580 1.713
C 0.258 -0.655 1.123
O 1.118 1.085 -2.832
H 0.455 -0.628 2.186
H -0.817 -2.474 1.243

Rotational constants (GHz): 3.246, 0.548, 0.518

## O=C(CO)O/N=C/C(F)(F)F, C4H4F3NO3

15
O=C(CO)O/N=C/C(F)(F)F C4H4F3NO3
H -3.029 -2.234 0.200
C -1.739 -0.517 -0.455
N 0.340 0.412 -0.131
O -2.817 -0.536 -0.969
F 3.385 1.384 -0.861
F 2.609 2.642 0.706
H 0.802 2.117 -1.224
C 2.464 1.459 0.103
H -0.364 -2.019 0.169
O -0.885 0.499 -0.799
C 1.091 1.365 -0.499
O -2.282 -2.491 0.753
F 2.706 0.507 0.987
C -1.273 -1.547 0.545
H -1.009 -1.041 1.476

Rotational constants (GHz): 2.696, 0.445, 0.410

## O=C(CO)O/N=C\C(F)(F)F, C4H4F3NO3

15
O=C(CO)O/N=C\C(F)(F)F C4H4F3NO3
H -0.964 -1.793 1.386
H 0.292 2.430 -2.164
H 0.785 -1.782 1.610
O -0.144 1.091 2.159
F 0.215 0.644 -3.854
H -0.327 -0.440 3.612
C 0.200 1.466 -1.686
O 0.037 0.171 0.079
C -0.088 0.140 1.442
O -0.327 -1.349 3.292
C -0.146 -1.292 1.907
C 0.146 0.248 -2.582
F 1.163 -0.580 -2.358
F -0.987 -0.432 -2.429
N 0.144 1.478 -0.415

Rotational constants (GHz): 2.735, 0.518, 0.473

## O=C(CO)O/N=C\O, C3H5NO4

13
O=C(CO)O/N=C\O C3H5NO4
O -1.901 0.765 2.150
H 2.420 -0.115 -1.394
H -1.358 -0.878 1.030
C -1.327 0.212 1.000
N 0.099 -0.644 -1.041
H 0.492 -1.683 -2.722
H -1.219 1.300 2.572
H -1.863 0.522 0.101
O 0.640 1.379 1.678
C 0.110 0.655 0.885
O 2.172 -0.703 -2.120
C 0.892 -1.024 -1.968
O 0.842 0.213 -0.171

Rotational constants (GHz): 5.779, 1.072, 0.909

## O=C(CO)O/N=C/OC(F)(F)F, C4H4F3NO4

16
O=C(CO)O/N=C/OC(F)(F)F C4H4F3NO4
C 1.018 -1.756 0.279
N -0.578 0.263 -0.215
O -1.144 2.489 -0.236
O 1.690 -2.966 0.479
C 0.100 2.858 0.209
C -1.424 1.178 -0.438
O -1.185 -0.972 -0.529
H 0.920 -1.203 1.215
O -0.768 -3.127 -0.512
H -2.430 1.025 -0.801
F 1.052 2.504 -0.637
F 0.080 4.170 0.306
H 1.099 -3.666 0.178
H 1.558 -1.112 -0.418
F 0.373 2.344 1.396
C -0.359 -2.027 -0.277

Rotational constants (GHz): 2.114, 0.428, 0.380

## O=C(CO)O/N=C/c1ccc(Cl)cc1, C9H8ClNO3

22
O=C(CO)O/N=C/c1ccc(Cl)cc1 C9H8ClNO3
H -3.207 -0.682 -4.201
C 1.062 0.002 0.833
C -2.454 -0.225 -2.504
H -2.709 -0.753 -1.583
H -2.184 0.795 -2.227
C -1.253 -0.892 -3.132
O -3.523 -0.236 -3.406
H 3.471 0.232 3.224
O -0.103 -0.977 -2.417
Cl 1.694 1.502 5.028
C 1.455 0.928 3.418
C 0.898 -0.505 -0.526
N -0.224 -0.404 -1.130
C 2.306 -0.129 1.449
H -0.599 1.539 3.369
O -1.271 -1.349 -4.241
H 3.122 -0.596 0.913
C 0.205 1.071 2.821
C 2.511 0.332 2.743
H 1.745 -0.973 -1.020
H -0.954 0.711 1.058
C 0.012 0.608 1.531

Rotational constants (GHz): 2.092, 0.190, 0.175